Calculated conformers of CCC(=C=O)CCF (gas phase, atoms numbered as in the SMILES, hydrogens last, machine-learned potential, ±0.1 kcal/mol)

conformer,shape,ΔE (kcal/mol)
1,C1-C2-C3-C4 -121°; C2-C3-C6-C7 65°; C3-C6-C7-F8 -67°,0.00
2,C1-C2-C3-C4 1°; C2-C3-C6-C7 77°; C3-C6-C7-F8 -175°,0.01
3,C1-C2-C3-C4 0°; C2-C3-C6-C7 -180°; C3-C6-C7-F8 -180°,0.67
4,C1-C2-C3-C4 -116°; C2-C3-C6-C7 -101°; C3-C6-C7-F8 -65°,0.71
5,C1-C2-C3-C4 117°; C2-C3-C6-C7 -169°; C3-C6-C7-F8 -179°,0.85